# Electron affinities of radicals (computed, gas phase, 298.15 K, ±0.6 kcal/mol)

radical: anion; electron affinity (kcal/mol)
COC(=O)[C]1CCN(OC(C)=O)C1: COC(=O)[C-]1CCN(OC(C)=O)C1; 43.1
[CH2]C(=O)ON1CCC(C(=O)OC)C1: [CH2-]C(=O)ON1CCC(C(=O)OC)C1; 44.9
O=S(=O)([N]c1coc(Br)n1)c1cnccn1: O=S(=O)([N-]c1coc(Br)n1)c1cnccn1; 80.2
[NH]CC=NCC=O: [NH-]CC=NCC=O; 31.2
NCC=N[CH]C=O: NCC=N[CH-]C=O; 46.7
O=C([CH]F)Nc1cccc(C(F)(F)F)c1: O=C([CH-]F)Nc1cccc(C(F)(F)F)c1; 48.2
O=C(CF)[N]c1cccc(C(F)(F)F)c1: O=C(CF)[N-]c1cccc(C(F)(F)F)c1; 77.3